Isomers, computed (isolated molecules, 298.15 K)

C15H20N6S (±0.04 eV):

isomer	enthalpy above the lowest of these (eV)
CN[C@H]1C[C@H](CN)c2ncnnc2[C@@H]1CSc1ccncc1	0.000
C[C@H](c1cnn[nH]1)[C@@H]1NCN[C@@](C)(C#Cc2nccs2)[C@@H]1C	1.209

C5H8N2O2S (±0.009 eV):

isomer	enthalpy above the lowest of these (eV)
CS(=O)(=O)C/C=N/CC#N	0.000
CS(=O)(=O)C/C=N\CC#N	0.131

C6H11NO2S (±0.009 eV):

isomer	enthalpy above the lowest of these (eV)
CN(C)[C@H]1C[C@H](S)C(=O)O1	0.000
CN(C)[C@H]1C[C@@H](S)C(=O)O1	0.011

C7H11FN2Si (±0.02 eV):

isomer	enthalpy above the lowest of these (eV)
C[Si](C)(C)c1nccnc1F	0.000
C[Si](C)(C)c1cnncc1F	0.889
C[Si](C)(C)c1cc(F)cnn1	0.995

C17H22O (±0.012 eV):

isomer	enthalpy above the lowest of these (eV)
C=C[C@H](C[C@@H](C=C)c1ccc(OC)cc1)C(=C)C	0.000
C=C[C@@H](C[C@@H](C=C)C(=C)C)c1ccc(OC)cc1	0.007

C9H16F2 (±0.009 eV):

isomer	enthalpy above the lowest of these (eV)
C[C@H]1CCC[C@@H](C(F)F)CC1	0.000
C[C@H]1CCC[C@H](C(F)F)CC1	0.018

C7H13BrN2OS (±0.02 eV):

isomer	enthalpy above the lowest of these (eV)
O[C@]1(Br)CN[C@H]2CC[C@@H](S)N[C@@H]21	0.000
N[C@H]1CC[C@H](/C(Br)=N/O)[C@@H](S)C1	1.090

C18H19NO2S2 (±0.014 eV):

isomer	enthalpy above the lowest of these (eV)
CS(=O)(=O)[C@H](S[C@@H]1CC[C@H](C#N)C1)c1ccc2ccccc2c1	0.000
CS(=O)(=O)[C@H](S[C@H]1CC[C@@H](C#N)C1)c1ccc2ccccc2c1	0.001
CS(=O)(=O)[C@H](S[C@@H]1CC[C@@H](C#N)C1)c1ccc2ccccc2c1	0.009
CS(=O)(=O)[C@H](S[C@H]1CC[C@H](C#N)C1)c1ccc2ccccc2c1	0.021